Calculated enthalpies of homolysis (gas phase, 298.15 K, some bonds left out, ±2 kJ/mol)

C=NC(=O)Cc1ccc(Cl)cc1

| bond | radicals formed | enthalpy of homolysis (kJ/mol) |
| --- | --- | --- |
| C-C | C=N[C]=O + [CH2]c1ccc(Cl)cc1 | 241.3 |
| C-N | C=[N] + O=[C]Cc1ccc(Cl)cc1 | 311.7 |
| C-H | C=NC(=O)[CH]c1ccc(Cl)cc1 + [H] | 348.7 |
| C-Cl | C=NC(=O)Cc1cc[c]cc1 + [Cl] | 405.8 |
| C-C | [CH2]C(=O)N=C + Clc1cc[c]cc1 | 410.3 |
| C-H | [CH]=NC(=O)Cc1ccc(Cl)cc1 + [H] | 412.0 |
| C-H | C=NC(=O)Cc1[c]cc(Cl)cc1 + [H] | 473.8 |
| C-H | C=NC(=O)Cc1c[c]c(Cl)cc1 + [H] | 479.0 |

C#CCN=CCS(C)(=O)=O

| bond | radicals formed | enthalpy of homolysis (kJ/mol) |
| --- | --- | --- |
| C-S | C#CCN=C[CH2] + C[S](=O)=O | 257.4 |
| C-N | C#C[CH2] + CS(=O)(=O)CC=[N] | 266.3 |
| C-S | C#CCN=CC[S](=O)=O + [CH3] | 309.0 |
| C-H | C#C[CH]N=CCS(C)(=O)=O + [H] | 333.8 |
| C-H | C#CCN=C[CH]S(C)(=O)=O + [H] | 391.9 |
| C-C | [CH]=NCC#C + [CH2]S(C)(=O)=O | 393.8 |
| C-H | C#CCN=[C]CS(C)(=O)=O + [H] | 414.9 |
| C-H | C#CCN=CCS([CH2])(=O)=O + [H] | 437.8 |
| C-C | [C]#C + [CH2]N=CCS(C)(=O)=O | 461.1 |
| C-H | [C]#CCN=CCS(C)(=O)=O + [H] | 559.3 |

CC(=C[Si](C)(C)C)P(C)C

| bond | radicals formed | enthalpy of homolysis (kJ/mol) |
| --- | --- | --- |
| C-P | C[P]C(C)=C[Si](C)(C)C + [CH3] | 293.3 |
| C-P | C[C]=C[Si](C)(C)C + C[P]C | 323.2 |
| C-H | [CH2]C(=C[Si](C)(C)C)P(C)C + [H] | 367.2 |
| C-C | [CH3] + CP(C)[C]=C[Si](C)(C)C | 368.2 |
| C-Si | CC(=C[Si](C)C)P(C)C + [CH3] | 378.1 |
| C-H | [CH2]P(C)C(C)=C[Si](C)(C)C + [H] | 406.0 |
| C-H | CC(=[C][Si](C)(C)C)P(C)C + [H] | 411.5 |
| C-Si | [CH]=C(C)P(C)C + C[Si](C)C | 412.3 |
| C-H | [CH2][Si](C)(C)C=C(C)P(C)C + [H] | 422.0 |

SCC#CCS

| bond | radicals formed | enthalpy of homolysis (kJ/mol) |
| --- | --- | --- |
| C-S | [SH] + [CH2]C#CCS | 256.5 |
| C-H | S[CH]C#CCS + [H] | 348.6 |
| S-H | [S]CC#CCS + [H] | 366.8 |
| C-C | [CH2]S + [C]#CCS | 489.0 |

CCCC(C)C#N

| bond | radicals formed | enthalpy of homolysis (kJ/mol) |
| --- | --- | --- |
| C-C | [CH2]CC + C[CH]C#N | 341.6 |
| C-C | CCC[CH]C#N + [CH3] | 344.8 |
| C-C | [CH3] + [CH2]CC(C)C#N | 376.0 |
| C-H | CCC[C](C)C#N + [H] | 376.8 |
| C-C | [CH2]C + [CH2]C(C)C#N | 379.3 |
| C-H | C[CH]CC(C)C#N + [H] | 414.3 |
| C-H | CC[CH]C(C)C#N + [H] | 420.0 |
| C-H | [CH2]CCC(C)C#N + [H] | 425.1 |
| C-H | [CH2]C(C#N)CCC + [H] | 431.0 |
| C-C | C[CH]CCC + [C]#N | 502.4 |

COCNS(=O)(=O)CC(C)C

| bond | radicals formed | enthalpy of homolysis (kJ/mol) |
| --- | --- | --- |
| N-S | COC[NH] + CC(C)C[S](=O)=O | 311.5 |
| C-S | COCN[S](=O)=O + [CH2]C(C)C | 313.9 |
| C-O | [CH3] + CC(C)CS(=O)(=O)NC[O] | 351.6 |
| C-O | C[O] + [CH2]NS(=O)(=O)CC(C)C | 354.5 |
| C-C | C[CH]CS(=O)(=O)NCOC + [CH3] | 363.7 |
| C-N | [CH2]OC + CC(C)CS([NH])(=O)=O | 372.2 |
| C-C | [CH2]S(=O)(=O)NCOC + C[CH]C | 377.4 |
| C-H | COCNS(=O)(=O)C[C](C)C + [H] | 395.7 |
| C-H | CO[CH]NS(=O)(=O)CC(C)C + [H] | 398.8 |
| C-H | [CH2]OCNS(=O)(=O)CC(C)C + [H] | 404.4 |
| C-H | COCNS(=O)(=O)[CH]C(C)C + [H] | 413.7 |
| C-H | [CH2]C(C)CS(=O)(=O)NCOC + [H] | 426.8 |
| N-H | COC[N]S(=O)(=O)CC(C)C + [H] | 428.1 |

CCCOCCN

| bond | radicals formed | enthalpy of homolysis (kJ/mol) |
| --- | --- | --- |
| C-C | [CH2]OCCC + [CH2]N | 335.8 |
| C-O | [CH2]CC + NCC[O] | 361.1 |
| C-C | [CH2]C + [CH2]OCCN | 361.6 |
| C-O | CCC[O] + [CH2]CN | 364.1 |
| C-N | [CH2]COCCC + [NH2] | 364.7 |
| C-C | [CH3] + [CH2]COCCN | 378.4 |
| C-H | CCCOC[CH]N + [H] | 385.5 |
| C-H | CCCO[CH]CN + [H] | 399.2 |
| C-H | CC[CH]OCCN + [H] | 399.9 |
| C-H | C[CH]COCCN + [H] | 418.2 |
| N-H | CCCOCC[NH] + [H] | 420.9 |
| C-H | [CH2]CCOCCN + [H] | 425.2 |

CN(C)CC(=O)OCBr

| bond | radicals formed | enthalpy of homolysis (kJ/mol) |
| --- | --- | --- |
| C-Br | [CH2]OC(=O)CN(C)C + [Br] | 285.2 |
| C-N | C[N]C + [CH2]C(=O)OCBr | 310.7 |
| C-H | CN(C)[CH]C(=O)OCBr + [H] | 332.6 |
| C-N | [CH3] + C[N]CC(=O)OCBr | 336.2 |
| C-C | [CH2]N(C)C + O=[C]OCBr | 356.0 |
| C-H | [CH2]N(C)CC(=O)OCBr + [H] | 389.3 |
| C-O | CN(C)C[C]=O + [O]CBr | 394.9 |
| C-H | CN(C)CC(=O)O[CH]Br + [H] | 420.4 |